**Bond strengths (calculated, isolated molecules, 298.15 K, machine-learned potential, ±0.5 kcal/mol)**

**FC1CCC(C2CO2)CC1**

bond	radicals formed	bond dissociation enthalpy (kcal/mol)
C-F	[F] (fluorine atom) + [CH]1CCC(C2CO2)CC1	115.5
C-H	FC1CCC(C2[CH]O2)CC1 + [H] (hydrogen atom)	103.7
C-H	FC1CCC([C]2CO2)CC1 + [H] (hydrogen atom)	103.0
C-H	FC1[CH]CC(C2CO2)CC1 + [H] (hydrogen atom)	100.2
C-H	FC1C[CH]C(C2CO2)CC1 + [H] (hydrogen atom)	99.5
C-H	F[C]1CCC(C2CO2)CC1 + [H] (hydrogen atom)	98.5
C-C	FC1CC[CH]CC1 + [CH]1CO1	96.0
C-H	FC1CC[C](C2CO2)CC1 + [H] (hydrogen atom)	95.6

**FC1CCC(CCl)CC1**

bond	radicals formed	bond dissociation enthalpy (kcal/mol)
C-F	[F] (fluorine atom) + ClCC1CC[CH]CC1	115.4
C-H	FC1[CH]CC(CCl)CC1 + [H] (hydrogen atom)	100.3
C-H	FC1C[CH]C(CCl)CC1 + [H] (hydrogen atom)	99.7
C-H	F[C]1CCC(CCl)CC1 + [H] (hydrogen atom)	98.6
C-H	FC1CCC([CH]Cl)CC1 + [H] (hydrogen atom)	97.9
C-H	FC1CC[C](CCl)CC1 + [H] (hydrogen atom)	96.0
C-C	FC1CC[CH]CC1 + [CH2]Cl	88.6
C-Cl	[CH2]C1CCC(F)CC1 + [Cl] (chlorine atom)	85.4

**FC1CCC(Cc2ccccc2)CC1**

bond	radicals formed	bond dissociation enthalpy (kcal/mol)
C-F	[F] (fluorine atom) + [CH]1CCC(Cc2ccccc2)CC1	115.5
C-H	FC1CCC(Cc2cc[c]cc2)CC1 + [H] (hydrogen atom)	112.9
C-H	FC1CCC(Cc2c[c]ccc2)CC1 + [H] (hydrogen atom)	112.4
C-H	FC1CCC(Cc2[c]cccc2)CC1 + [H] (hydrogen atom)	112.4
C-C	[CH2]C1CCC(F)CC1 + [c]1ccccc1 (phenyl radical)	103.5
C-H	FC1[CH]CC(Cc2ccccc2)CC1 + [H] (hydrogen atom)	100.0
C-H	FC1C[CH]C(Cc2ccccc2)CC1 + [H] (hydrogen atom)	99.3
C-H	F[C]1CCC(Cc2ccccc2)CC1 + [H] (hydrogen atom)	98.4
C-H	FC1CC[C](Cc2ccccc2)CC1 + [H] (hydrogen atom)	97.8
C-H	FC1CCC([CH]c2ccccc2)CC1 + [H] (hydrogen atom)	88.6
C-C	FC1CC[CH]CC1 + [CH2]c1ccccc1 (benzyl radical)	77.6

**FC1CCC(Oc2ccccc2)CC1**

bond	radicals formed	bond dissociation enthalpy (kcal/mol)
C-F	[F] (fluorine atom) + [CH]1CCC(Oc2ccccc2)CC1	115.3
C-H	FC1CCC(Oc2cc[c]cc2)CC1 + [H] (hydrogen atom)	113.0
C-H	FC1CCC(Oc2c[c]ccc2)CC1 + [H] (hydrogen atom)	111.8
C-H	FC1CCC(Oc2[c]cccc2)CC1 + [H] (hydrogen atom)	111.3
C-O	[O]C1CCC(F)CC1 + [c]1ccccc1 (phenyl radical)	101.6
C-H	FC1[CH]CC(Oc2ccccc2)CC1 + [H] (hydrogen atom)	100.1
C-H	FC1C[CH]C(Oc2ccccc2)CC1 + [H] (hydrogen atom)	99.7
C-H	F[C]1CCC(Oc2ccccc2)CC1 + [H] (hydrogen atom)	98.2
C-H	FC1CC[C](Oc2ccccc2)CC1 + [H] (hydrogen atom)	95.9
C-O	FC1CC[CH]CC1 + [O]c1ccccc1 (phenoxy radical)	68.2

**FC1CCC(c2ccccc2)CC1**

bond	radicals formed	bond dissociation enthalpy (kcal/mol)
C-F	[F] (fluorine atom) + [CH]1CCC(c2ccccc2)CC1	115.5
C-H	FC1CCC(c2cc[c]cc2)CC1 + [H] (hydrogen atom)	112.9
C-H	FC1CCC(c2c[c]ccc2)CC1 + [H] (hydrogen atom)	112.4
C-H	FC1CCC(c2[c]cccc2)CC1 + [H] (hydrogen atom)	111.9
C-C	FC1CC[CH]CC1 + [c]1ccccc1 (phenyl radical)	102.1
C-H	FC1[CH]CC(c2ccccc2)CC1 + [H] (hydrogen atom)	100.1
C-H	FC1C[CH]C(c2ccccc2)CC1 + [H] (hydrogen atom)	99.0
C-H	F[C]1CCC(c2ccccc2)CC1 + [H] (hydrogen atom)	98.4
C-H	FC1CC[C](c2ccccc2)CC1 + [H] (hydrogen atom)	89.0

**FCC1CCCCC1 (fluoromethylcyclohexane)**

bond	radicals formed	bond dissociation enthalpy (kcal/mol)
C-F	[F] (fluorine atom) + [CH2]C1CCCCC1	113.0
C-H	FCC1[CH]CCCC1 + [H] (hydrogen atom)	99.6
C-H	F[CH]C1CCCCC1 + [H] (hydrogen atom)	99.5
C-H	FCC1C[CH]CCC1 + [H] (hydrogen atom)	99.0
C-H	FCC1CC[CH]CC1 + [H] (hydrogen atom)	98.8
C-H	FC[C]1CCCCC1 + [H] (hydrogen atom)	97.5
C-C	[CH2]F + [CH]1CCCCC1	91.3

**Fc1ccc(C2CCC(C(F)(F)F)CC2)cc1**

bond	radicals formed	bond dissociation enthalpy (kcal/mol)
C-F	F[C](F)C1CCC(c2ccc(F)cc2)CC1 + [F] (fluorine atom)	127.8
C-F	[F] (fluorine atom) + FC(F)(F)C1CCC(c2cc[c]cc2)CC1	126.6
C-H	Fc1[c]cc(C2CCC(C(F)(F)F)CC2)cc1 + [H] (hydrogen atom)	115.0
C-H	Fc1c[c]c(C2CCC(C(F)(F)F)CC2)cc1 + [H] (hydrogen atom)	112.2
C-C	Fc1cc[c]cc1 + FC(F)(F)C1CC[CH]CC1	102.8
C-C	Fc1ccc(C2CC[CH]CC2)cc1 + F[C](F)F	101.0
C-H	Fc1ccc(C2C[CH]C(C(F)(F)F)CC2)cc1 + [H] (hydrogen atom)	100.0
C-H	Fc1ccc(C2CC[C](C(F)(F)F)CC2)cc1 + [H] (hydrogen atom)	99.7
C-H	Fc1ccc(C2[CH]CC(C(F)(F)F)CC2)cc1 + [H] (hydrogen atom)	99.2
C-H	Fc1ccc([C]2CCC(C(F)(F)F)CC2)cc1 + [H] (hydrogen atom)	89.1

**N#CC1CCC(C(N)=O)CC1**

bond	radicals formed	bond dissociation enthalpy (kcal/mol)
C-C	[C]#N + NC(=O)C1CC[CH]CC1	120.6
N-H	N#CC1CCC(C([NH])=O)CC1 + [H] (hydrogen atom)	112.1
C-H	N#CC1[CH]CC(C(N)=O)CC1 + [H] (hydrogen atom)	100.1
C-H	N#CC1C[CH]C(C(N)=O)CC1 + [H] (hydrogen atom)	99.2
C-N	N#CC1CCC([C]=O)CC1 + [NH2] (amino radical)	99.0
C-H	N#CC1CC[C](C(N)=O)CC1 + [H] (hydrogen atom)	92.6
C-H	N#C[C]1CCC(C(N)=O)CC1 + [H] (hydrogen atom)	91.1
C-C	N#CC1CC[CH]CC1 + N[C]=O	86.2